# Enthalpies of isomers (computed, isolated molecules, 298.15 K)

## C4H9F2P (±0.014 eV)

isomer: enthalpy above the lowest of these (eV)
CC[P@@H]CC(F)F: 0.000
CP(C)[C@@H](F)CF: 0.193
CCC[P@@H]C(F)F: 0.327

## C17H25N3O (±0.013 eV)

C[C@@H]1C[C@@H]2NCCC[C@]2(CC[C@H]2Cc3ncccc3O2)N1: 0.000
C[C@@H]1C[C@@H]2NCCC[C@]2(CC[C@@H]2Cc3ncccc3O2)N1: 0.001
C[C@@H]1C[C@@H]2NCCC[C@@]2(CC[C@@H]2Cc3ncccc3O2)N1: 0.125
C[C@@H]1C[C@@H]2NCCC[C@@]2(CC[C@H]2Cc3ncccc3O2)N1: 0.139

## C10H10 (±0.009 eV)

C#CCC(=C)/C=C\C#CC: 0.051
C#CCC(=C)/C=C/C#CC: 0.000

## C14H17F2N5OS (±0.014 eV)

CC(=O)N[C@@]1(S)[C@@H](C#N)N[C@@](Nc2ccccc2)(C(F)F)[C@@H]1N: 0.000
CC(=O)N[C@@]1(S)[C@H](C#N)N[C@@](Nc2ccccc2)(C(F)F)[C@H]1N: 0.236
CC(=O)N[C@@]1(S)[C@H](C#N)N[C@](Nc2ccccc2)(C(F)F)[C@@H]1N: 0.114
CC(=O)N[C@@]1(S)[C@H](C#N)N[C@@](Nc2ccccc2)(C(F)F)[C@@H]1N: 0.094

## C10H13NO2 (±0.01 eV)

N#CC[C@@H]1COC(=O)[C@H]1C1CCC1: 0.000
N#CC[C@@H]1COC(=O)[C@@H]1C1CCC1: 0.028

## C8H9FN2O2 (±0.01 eV)

C=Cc1c(OC)cn(/C=N/O)c1F: 0.000
C=Cc1c(OC)cn(/C=N\O)c1F: 0.029

## C6H12BO4P (±0.01 eV)

CP(C)/C=C/C(=O)OCB(O)O: 0.003
CP(C)/C=C\C(=O)OCB(O)O: 0.000

## C10H21NO3 (±0.03 eV)

COC(CNC(C)=O)(OC)C(C)(C)C: 0.000
CO[C@@]1(O[C@@H](C)CCO)C[C@@H]1N(C)C: 1.921